Calculated heats of reaction (isolated molecules, 298.15 K, ±0.6 to 1.3 kcal/mol):

reaction: reaction enthalpy (kcal/mol)
O=C(Cl)c1nnno1 + C = Cc1nnno1 + O=CCl: -6.9
O=C(Cl)c1nnno1 + O = O=C(O)c1nnno1 + Cl: -11.9
O=C(Cl)c1noc(Br)n1 + Cl = O=C(Cl)c1noc(Cl)n1 + Br: 0.7
O=C(Cl)c1noc(Br)n1 + O = O=C(O)c1noc(Br)n1 + Cl: -10.9
O=C(Cn1cc(CO)c2cnncc21)c1ccccc1Br + C = Cc1ccccc1Br + O=CCn1cc(CO)c2cnncc21: 8.1
O=C(Cn1cc(CO)c2cnncc21)c1ccccc1Br + NO = OCc1cn(CC(=NO)c2ccccc2Br)c2cnncc12 + O: -13.4
O=C(Cn1cc(CO)c2cnncc21)c1ccccc1Br + O[N+](=O)[O-] = O=C(Cn1cc(CO)c2c([N+](=O)[O-])nncc21)c1ccccc1Br + O: -27.9
O=C(Cn1cc(CO)c2cnncc21)c1ccccc1Br + O = OCc1cn(CC(O)(O)c2ccccc2Br)c2cnncc12: -6.1
O=C(Cn1cc(CO)c2cnncc21)c1ccccc1Br = O=Cc1cn(CC(=O)c2ccccc2Br)c2cnncc12 + [H][H]: 13.4
O=C(Cn1cc(CO)c2cnncc21)c1ccccc1Br + ClCl = O=C(Cn1cc(CO)c2cnncc21)c1ccc(Cl)cc1Br + Cl: -28.2
O=C(Cn1cc(CO)c2cnncc21)c1ccccc1Br + Cl = O=C(Cn1cc(CO)c2cnncc21)c1ccccc1Cl + Br: 0.6
O=C(Cn1cc(CO)c2cnncc21)c1ccccc1Br + O[N+](=O)[O-] = O=C(Cn1c([N+](=O)[O-])c(CO)c2cnncc21)c1ccccc1Br + O: -25.7
O=C(F)C1CCCNC1 + C = CC1CCCNC1 + O=CF: 10.3
O=C(F)C1CCCNC1 + ClCl = O=C(F)C1(Cl)CCCNC1 + Cl: -28.7
O=C(F)C1CCCNC1 + ClCl = O=C(F)C1CNCCC1Cl + Cl: -30.6
O=C(NC(=O)c1nnon1)Nc1ccccc1Sc1ccccc1 + O = Nc1ccccc1Sc1ccccc1 + O=C(O)NC(=O)c1nnon1: 6.0
O=C(NC(=O)c1nnon1)Nc1ccccc1Sc1ccccc1 + O = NC(=O)Nc1ccccc1Sc1ccccc1 + O=C(O)c1nnon1: 6.0
O=C(NC(=O)c1nnon1)Nc1ccccc1Sc1ccccc1 + OO = O=C(NC(=O)c1nnon1)Nc1ccccc1S(=O)c1ccccc1 + O: -44.0
O=C(NC(=O)c1nnon1)Nc1ccccc1Sc1ccccc1 + C = Cc1nnon1 + O=CNC(=O)Nc1ccccc1Sc1ccccc1: -0.6
O=C(NC(=O)c1nnon1)Nc1ccccc1Sc1ccccc1 + O[N+](=O)[O-] = O=C(NC(=O)c1nnon1)Nc1c(Sc2ccccc2)cccc1[N+](=O)[O-] + O: -25.0
O=C(NC(=O)c1nnon1)Nc1ccccc1Sc1ccccc1 + O[N+](=O)[O-] = O=C(NC(=O)c1nnon1)Nc1cc([N+](=O)[O-])ccc1Sc1ccccc1 + O: -29.0
O=C(NC(=O)c1nnon1)Nc1ccccc1Sc1ccccc1 + ClCl = O=C(NC(=O)c1nnon1)Nc1ccc(Cl)cc1Sc1ccccc1 + Cl: -28.6
O=C(NC(=O)c1nnon1)OC(O)F = O=C(F)OC(=O)NC(=O)c1nnon1 + [H][H]: 17.2
O=C(NC(=O)c1nnon1)OC(O)F + O = O=C(O)NC(=O)c1nnon1 + OC(O)F: -4.3
O=C(NC(=O)c1nnon1)OC(O)F + O = NC(=O)c1nnon1 + O=C(O)OC(O)F: -5.7
O=C(NC(=O)c1nnon1)OC(O)F + ClCl = O=C(NC(=O)c1nnon1)OC(O)(F)Cl + Cl: -26.2
O=C(NC(=O)c1nnon1)OC(O)F + C = Cc1nnon1 + O=CNC(=O)OC(O)F: -6.2
O=C(NC(F)F)c1cocn1 + C = Cc1cocn1 + O=CNC(F)F: 10.1
O=C(NC(F)F)c1cocn1 + O[N+](=O)[O-] = O=C(NC(F)F)c1ncoc1[N+](=O)[O-] + O: -14.1
O=C(NC(F)F)c1cocn1 + O = NC(F)F + O=C(O)c1cocn1: 3.9
O=C(NC(F)F)c1cocn1 + O[N+](=O)[O-] = O=C(NC(F)F)c1coc([N+](=O)[O-])n1 + O: -16.8
O=C(NC(F)F)c1cocn1 + ClCl = O=C(NC(F)(F)Cl)c1cocn1 + Cl: -23.7
O=C(NC(F)F)c1cocn1 + ClCl = O=C(NC(F)F)c1coc(Cl)n1 + Cl: -25.0
O=C(NC(F)F)c1cocn1 + ClCl = O=C(NC(F)F)c1ncoc1Cl + Cl: -23.8
O=C(NC(NO)c1nnon1)Oc1nnon1 + O = O=C(O)NC(NO)c1nnon1 + Oc1nnon1: -6.7
O=C(NC(NO)c1nnon1)Oc1nnon1 + C = Cc1nnon1 + O=C(NCNO)Oc1nnon1: -1.1
O=C(NC(NO)c1nnon1)Oc1nnon1 + ClCl = O=C(NC(Cl)(NO)c1nnon1)Oc1nnon1 + Cl: -23.7
O=C(NC(NO)c1nnon1)Oc1nnon1 + O = NC(NO)c1nnon1 + O=C(O)Oc1nnon1: 9.4
O=C(NC1(C=NO)CCCCCC1)OB(O)c1ccon1 + O[N+](=O)[O-] = O=C(NC1(C=NO)CCCCCC1)OB(O)c1cc([N+](=O)[O-])on1 + O: -18.8
O=C(NC1(C=NO)CCCCCC1)OB(O)c1ccon1 + ClCl = O=C(NC1(C=NO)CCCCCC1)OB(O)c1nocc1Cl + Cl: -23.4
O=C(NC1(C=NO)CCCCCC1)OB(O)c1ccon1 + ClCl = O=C(NC1(C=NO)CCCCCC1)OB(O)c1cc(Cl)on1 + Cl: -22.9
O=C(NC1(C=NO)CCCCCC1)OB(O)c1ccon1 + C = C=NO + CC1(NC(=O)OB(O)c2ccon2)CCCCCC1: 6.7
O=C(NC1(C=NO)CCCCCC1)OB(O)c1ccon1 + O[N+](=O)[O-] = O=C(NC1(C=NO)CCCCCC1)OB(O)c1nocc1[N+](=O)[O-] + O: -17.6
O=C(NC1(C=NO)CCCCCC1)OB(O)c1ccon1 + O = NC1(C=NO)CCCCCC1 + O=C(O)OB(O)c1ccon1: 8.9
O=C(NC1(C=NO)CCCCCC1)OB(O)c1ccon1 + ClCl = O=C(NC1(C=NO)CCCCC(Cl)C1)OB(O)c1ccon1 + Cl: -26.6
O=C(NC1(C=NO)CCCCCC1)OB(O)c1ccon1 + [H][H] = O=C(NC1(CNO)CCCCCC1)OB(O)c1ccon1: -13.6
O=C(NC1(F)CCOC1Sc1ccccn1)N1CCCNC1 + ClCl = O=C(NC1(F)CCOC1Sc1ccccn1)N1CCCNC1Cl + Cl: -27.4
O=C(NC1(F)CCOC1Sc1ccccn1)N1CCCNC1 + OO = O=C(NC1(F)CCOC1S(=O)c1ccccn1)N1CCCNC1 + O: -47.1
O=C(NC1(F)CCOC1Sc1ccccn1)N1CCCNC1 + O[N+](=O)[O-] = O=C(NC1(F)CCOC1Sc1ccc([N+](=O)[O-])cn1)N1CCCNC1 + O: -29.9
O=C(NC1(F)CCOC1Sc1ccccn1)N1CCCNC1 + ClCl = O=C(NC1(F)CCOC1Sc1ccccn1)N1CNCC(Cl)C1 + Cl: -30.7
O=C(NC1(F)CCOC1Sc1ccccn1)N1CCCNC1 + O = NC1(F)CCOC1Sc1ccccn1 + O=C(O)N1CCCNC1: -1.4
O=C(NC1(F)CCOC1Sc1ccccn1)N1CCCNC1 + ClCl = O=C(NC1(F)CCOC1Sc1ccc(Cl)cn1)N1CCCNC1 + Cl: -24.5
O=C(NC1(F)CCOC1Sc1ccccn1)N1CCCNC1 + O[N+](=O)[O-] = O=C(NC1(F)CCOC1Sc1cccc([N+](=O)[O-])n1)N1CCCNC1 + O: -25.3
O=C(NC1(F)CCOC1Sc1ccccn1)N1CCCNC1 + ClCl = O=C(NC1(F)CCOC1Sc1ncccc1Cl)N1CCCNC1 + Cl: -26.3
O=C(NC1(O)CC(OC(F)(F)F)C1)C1CCOCO1 + ClCl = O=C(NC1(O)CC(Cl)(OC(F)(F)F)C1)C1CCOCO1 + Cl: -26.6
O=C(NC1(O)CC(OC(F)(F)F)C1)C1CCOCO1 + [H][H] = CC(CC(O)NC(=O)C1CCOCO1)OC(F)(F)F: -29.7
O=C(NC1(O)CC(OC(F)(F)F)C1)C1CCOCO1 + C = CC1CCOCO1 + O=CNC1(O)CC(OC(F)(F)F)C1: 9.0
O=C(NC1(O)CC(OC(F)(F)F)C1)C1CCOCO1 + O = NC1(O)CC(OC(F)(F)F)C1 + O=C(O)C1CCOCO1: 8.5
O=C(NC1(O)CC(OC(F)(F)F)C1)C1CCOCO1 = O=C(NC1=CC(OC(F)(F)F)C1)C1CCOCO1 + O: 16.9
O=C(NC1(O)CC(OC(F)(F)F)C1)C1CCOCO1 + [H][H] = CC(O)(CCOC(F)(F)F)NC(=O)C1CCOCO1: -31.2
O=C(NC1(O)CC(OC(F)(F)F)C1)C1CCOCO1 + ClCl = O=C(NC1(O)CC(OC(F)(F)F)C1)C1(Cl)CCOCO1 + Cl: -31.0
O=C(NC12CCCC1CC2)c1cccc2ccccc12 + ClCl = O=C(NC12CCCC1C(Cl)C2)c1cccc2ccccc12 + Cl: -32.3
O=C(NC12CCCC1CC2)c1cccc2ccccc12 + ClCl = O=C(NC12CCCC1CC2)c1ccc(Cl)c2ccccc12 + Cl: -28.9
O=C(NC12CCCC1CC2)c1cccc2ccccc12 + O = NC12CCCC1CC2 + O=C(O)c1cccc2ccccc12: 7.1
O=C(NC12CCCC1CC2)c1cccc2ccccc12 + ClCl = O=C(NC12CCC1CC(Cl)C2)c1cccc2ccccc12 + Cl: -30.7
O=C(NC12CCCC1CC2)c1cccc2ccccc12 + [H][H] = CC1CCCC1(C)NC(=O)c1cccc2ccccc12: -31.6
O=C(NC12CCCC1CC2)c1cccc2ccccc12 + [H][H] = CCC1(NC(=O)c2cccc3ccccc23)CCCC1: -29.5
O=C(NC12CCCC1CC2)c1cccc2ccccc12 + ClCl = O=C(NC12CCCC1CC2)c1cc(Cl)cc2ccccc12 + Cl: -29.3
O=C(NC12CCCC1CC2)c1cccc2ccccc12 + O[N+](=O)[O-] = O=C(NC12CCCC1CC2)c1cccc2ccc([N+](=O)[O-])cc12 + O: -30.5